Computed electron affinities of radicals (gas phase, 298.15 K, from a machine-learned potential, ±3 kJ/mol):

| radical | anion | electron affinity (kJ/mol) |
| --- | --- | --- |
| CCC(C[O])c1cc(C(C)c2ccccc2)ccc1[Si](C)(C)C | CCC(C[O-])c1cc(C(C)c2ccccc2)ccc1[Si](C)(C)C | 221.7 |